Effects of one substituent, calculated (gas phase, 298.15 K, from a machine-learned potential, ±0.02 eV)

Bond dissociation enthalpy

substituent	molecule	product	bond dissociation enthalpy (eV)
fluoro	COC(CF)(CF)OC	[CH2]OC(CF)(CF)OC + [H]	4.116
4-methylphenyl	COC(CF)(Cc1ccc(C)cc1)OC	[CH2]OC(CF)(Cc1ccc(C)cc1)OC + [H]	4.156
carboxy	COC(CF)(CC(=O)O)OC	[CH2]OC(CF)(CC(=O)O)OC + [H]	4.190
H	COC(C)(CF)OC	[CH2]OC(C)(CF)OC + [H]	4.196
fluoromethyl	COC(CF)(CCF)OC	[CH2]OC(CF)(CCF)OC + [H]	4.222

Deprotonation enthalpy

substituent	molecule	product	deprotonation enthalpy (eV)
dihydroxyboryl	CC(=O)OCC(CC=O)B(O)O	CC(=O)OCC([CH-]C=O)B(O)O	14.844
acetamido	CC(=O)NC(CC=O)COC(C)=O	CC(=O)NC([CH-]C=O)COC(C)=O	14.989
acetyl	CC(=O)OCC(CC=O)C(C)=O	CC(=O)OCC([CH-]C=O)C(C)=O	15.145
methoxy	COC(CC=O)COC(C)=O	COC([CH-]C=O)COC(C)=O	15.270
H	CC(=O)OCCCC=O	CC(=O)OCC[CH-]C=O	15.495

Proton affinity

substituent	molecule	product	proton affinity (eV)
H	C#CCC=O	C#CCC=[OH+]	8.127
acetyl	C#CCC(=O)C(C)=O	C#CCC(=[OH+])C(C)=O	8.136
acetoxy	C#CCC(=O)OC(C)=O	C#CCC(=[OH+])OC(C)=O	8.464
phenoxy	C#CCC(=O)Oc1ccccc1	C#CCC(=[OH+])Oc1ccccc1	8.705
cyclopropyl	C#CCC(=O)C1CC1	C#CCC(=[OH+])C1CC1	8.945